**Enthalpies of homolysis of NC(=O)c1cccc(F)c1 (computed, isolated molecules, 298.15 K, from a machine-learned potential, ±2 kJ/mol)**

bond	radicals formed	enthalpy of homolysis (kJ/mol)
C-N	amino radical ([NH2]) + O=[C]c1cccc(F)c1	412
C-C	N[C]=O + Fc1c[c]ccc1	419
C-F	NC(=O)c1c[c]ccc1 + fluorine atom ([F])	529
N-H	[NH]C(=O)c1cccc(F)c1 + hydrogen atom ([H])	463
C-H	NC(=O)c1[c]ccc(F)c1 + hydrogen atom ([H])	468
C-H	NC(=O)c1c[c]cc(F)c1 + hydrogen atom ([H])	474
C-H	NC(=O)c1cc[c]c(F)c1 + hydrogen atom ([H])	483
C-H	NC(=O)c1[c]c(F)ccc1 + hydrogen atom ([H])	475